Electron affinities of radicals, computed (gas phase, 298.15 K, machine-learned potential, ±0.02 eV)

radical: anion; electron affinity (eV)
- COC(=O)[CH]N=C(CP(C)C)OC: COC(=O)[CH-]N=C(CP(C)C)OC; 1.676
- [CH2]C(=O)c1csc(C=C)n1: C=Cc1nc(C([CH2-])=O)cs1; 2.111
- [CH2]C(=O)c1ccc(C)nn1: [CH2-]C(=O)c1ccc(C)nn1; 2.176
- CSC1=C(N(C)CCl)[N]C=N1: CSc1nc[n-]c1N(C)CCl; 2.413
- [O]N=Cc1ncncn1: [O-]N=Cc1ncncn1; 2.438
- COC(=O)[CH]C(=O)N=[N+]=[N-]: COC(=O)[CH-]C(=O)N=[N+]=[N-]; 3.205